## Conformers, computed (isolated molecules, atoms numbered as in the SMILES, hydrogens last, ±0.1 kcal/mol)

### C=CCc1nccc(-c2ccc(C)cc2)n1

conformer	shape	ΔE (kcal/mol)
1	C1-C2-C3-C4 -120°; C2-C3-C4-N5 -74°; C7-C8-C9-C10 -22°	0.00
2	C1-C2-C3-C4 -121°; C2-C3-C4-N5 110°; C7-C8-C9-C10 -21°	0.00
3	C1-C2-C3-C4 -121°; C2-C3-C4-N5 -75°; C7-C8-C9-C10 -19°	0.01
4	C1-C2-C3-C4 117°; C2-C3-C4-N5 -103°; C7-C8-C9-C10 -159°	0.03
5	C1-C2-C3-C4 -122°; C2-C3-C4-N5 -62°; C7-C8-C9-C10 -21°	0.05

### C=C(COC)CO/C=C/Cl

conformer	shape	ΔE (kcal/mol)
1	C1-C2-C3-O4 127°; C2-C3-O4-C5 -69°; C1-C2-C6-O7 1°; C2-C6-O7-C8 179°; C6-O7-C8-C9 0°	0.00
2	C1-C2-C3-O4 -3°; C2-C3-O4-C5 178°; C1-C2-C6-O7 -141°; C2-C6-O7-C8 73°; C6-O7-C8-C9 -2°	0.56
3	C1-C2-C3-O4 -117°; C2-C3-O4-C5 -174°; C1-C2-C6-O7 -113°; C2-C6-O7-C8 -99°; C6-O7-C8-C9 7°	0.63
4	C1-C2-C3-O4 -130°; C2-C3-O4-C5 -178°; C1-C2-C6-O7 -9°; C2-C6-O7-C8 -80°; C6-O7-C8-C9 6°	0.88
5	C1-C2-C3-O4 10°; C2-C3-O4-C5 83°; C1-C2-C6-O7 -120°; C2-C6-O7-C8 -179°; C6-O7-C8-C9 0°	0.94

### O=C(NC1CCOCC1)[C@]12NCCCN[C@H]1CCN2

conformer	shape	ΔE (kcal/mol)
1	O1-C2-N3-C4 3°; C2-N3-C4-C5 79°; O1-C2-C10-N11 160°; N3 on C4 equatorial	0.00
2	O1-C2-N3-C4 -3°; C2-N3-C4-C5 158°; O1-C2-C10-N11 157°; N3 on C4 equatorial	0.12
3	O1-C2-N3-C4 0°; C2-N3-C4-C5 79°; O1-C2-C10-N11 -111°; N3 on C4 equatorial	0.78
4	O1-C2-N3-C4 3°; C2-N3-C4-C5 -63°; O1-C2-C10-N11 160°; N3 on C4 equatorial; hydrogen bond N3-H···N11 2.11 Å	1.97
5	O1-C2-N3-C4 2°; C2-N3-C4-C5 -63°; O1-C2-C10-N11 38°; N3 on C4 equatorial	6.30

### O=C(NC1CCOCC1)[C@]12NCCCN[C@@H]1CCN2

conformer	shape	ΔE (kcal/mol)
1	O1-C2-N3-C4 -1°; C2-N3-C4-C5 -161°; O1-C2-C10-N11 67°; N3 on C4 axial; hydrogen bond N3-H···N19 2.03 Å; hydrogen bond N15-H···O1 2.14 Å	0.00
2	O1-C2-N3-C4 0°; C2-N3-C4-C5 153°; O1-C2-C10-N11 -58°; N3 on C4 equatorial; hydrogen bond N3-H···N15 1.91 Å	2.14
3	O1-C2-N3-C4 5°; C2-N3-C4-C5 80°; O1-C2-C10-N11 -71°; N3 on C4 equatorial; hydrogen bond N3-H···N15 1.92 Å	2.23
4	O1-C2-N3-C4 -3°; C2-N3-C4-C5 -83°; O1-C2-C10-N11 163°; N3 on C4 equatorial	2.82
5	O1-C2-N3-C4 3°; C2-N3-C4-C5 -62°; O1-C2-C10-N11 -68°; N3 on C4 equatorial; hydrogen bond N3-H···N15 1.89 Å	4.30

### CN(C)c1cccnc1N

conformer	shape	ΔE (kcal/mol)
1	C1-N2-C4-C5 -20°; N8-C9-N10-H20 20°	0.00
2	C1-N2-C4-C5 -116°; N8-C9-N10-H20 -18°	5.50

### NC(=O)C[C@H](Cc1ccccc1)N=O

conformer	shape	ΔE (kcal/mol)
1	H15-N1-C2-O3 -163°; N1-C2-C4-C5 -149°; C2-C4-C5-C6 -171°; C4-C5-C6-C7 65°; C5-C6-C7-C8 -107°	0.00
2	H15-N1-C2-O3 171°; N1-C2-C4-C5 -104°; C2-C4-C5-C6 -70°; C4-C5-C6-C7 -59°; C5-C6-C7-C8 -86°	0.68
3	H15-N1-C2-O3 12°; N1-C2-C4-C5 133°; C2-C4-C5-C6 -91°; C4-C5-C6-C7 49°; C5-C6-C7-C8 -112°	0.91
4	H15-N1-C2-O3 6°; N1-C2-C4-C5 162°; C2-C4-C5-C6 -61°; C4-C5-C6-C7 -38°; C5-C6-C7-C8 -75°	1.03
5	H15-N1-C2-O3 -174°; N1-C2-C4-C5 165°; C2-C4-C5-C6 -70°; C4-C5-C6-C7 170°; C5-C6-C7-C8 -81°	1.35